# Calculated isomers of C17H20N6O (isolated molecules, 298.15 K, ±1.4 kJ/mol)

isomer: enthalpy above the lowest of these (kJ/mol)
Cc1cnnc(NC(=O)Nc2cccc3c2NC[C@@H]2CCC[C@H]32)n1: 0
Cc1cnnc(NC(=O)Nc2cccc3c2NC[C@@H]2CCC[C@@H]32)n1: 4